Calculated reaction energies (gas phase, 298.15 K, machine-learned potential, ±0.6 kcal/mol)

reaction: type | heat of reaction (kcal/mol)
CSC1OC1CC(=O)O + methane, C → acetic acid, CC(=O)O + CSC1OC1C: exchange of groups with methane | 0.5
CSC1OC1CC(=O)O + methanol, CO → COC(=O)CC1OC1SC + water, O: esterification with methanol | -5.1
CSC1OC1CC(=O)O + water, O → CSC(O)C(O)CC(=O)O: opening of the epoxide with water | -25.9
CSC1OC1CC(=O)O + hydrogen peroxide, OO → CS(=O)C1OC1CC(=O)O + water, O: oxidation of the sulfur atom with hydrogen peroxide | -50.0
C#CCCC(C)C#N + hydrogen, [H][H] → C=CCCC(C)C#N: hydrogenation of the C#C bond to C=C | -40.2
C#CCCC(C)C#N + water, O → C#CCCC(C)C(N)=O: addition of water to the C≡N bond | -18.0
C#CCCC(C)C#N + methane, C → C#CCCCC#N + ethane, CC: exchange of groups with methane | 4.0
C#CCCC(C)C#N + methane, C → propyne, C#CC + CCC(C)C#N: exchange of groups with methane | 2.3